## Conformers (computed, gas phase, atoms numbered as in the SMILES, hydrogens last, ±0.004 eV)

### CSc1ccc2cc(C#N)oc2c1

{"conformer": "1", "shape": "C1-S2-C3-C4 180°", "relative_energy_ev": 0.000}
{"conformer": "2", "shape": "C1-S2-C3-C4 60°", "relative_energy_ev": 0.067}

### CSc1ccc2cc(C(F)(F)F)oc2c1

{"conformer": "1", "shape": "C1-S2-C3-C4 -179°; C7-C8-C9-F10 -2°", "relative_energy_ev": 0.000}
{"conformer": "2", "shape": "C1-S2-C3-C4 63°; C7-C8-C9-F10 121°", "relative_energy_ev": 0.059}

### CSc1ccc2cc(C=O)oc2c1

{"conformer": "1", "shape": "C1-S2-C3-C4 180°; C7-C8-C9-O10 1°", "relative_energy_ev": 0.000}
{"conformer": "2", "shape": "C1-S2-C3-C4 59°; C7-C8-C9-O10 0°", "relative_energy_ev": 0.061}

### CSc1ccc2cc(NC(C)=O)oc2c1

{"conformer": "1", "shape": "C1-S2-C3-C4 80°; C7-C8-N9-C10 -2°; C8-N9-C10-C11 -177°", "relative_energy_ev": 0.000}
{"conformer": "2", "shape": "C1-S2-C3-C4 16°; C7-C8-N9-C10 1°; C8-N9-C10-C11 -179°", "relative_energy_ev": 0.000}
{"conformer": "3", "shape": "C1-S2-C3-C4 -64°; C7-C8-N9-C10 1°; C8-N9-C10-C11 178°", "relative_energy_ev": 0.001}
{"conformer": "4", "shape": "C1-S2-C3-C4 123°; C7-C8-N9-C10 -1°; C8-N9-C10-C11 179°", "relative_energy_ev": 0.010}
{"conformer": "5", "shape": "C1-S2-C3-C4 64°; C7-C8-N9-C10 0°; C8-N9-C10-C11 0°", "relative_energy_ev": 0.108}

### CSc1ccc2cc(OC(C)=O)oc2c1

{"conformer": "1", "shape": "C1-S2-C3-C4 179°; C7-C8-O9-C10 0°; C8-O9-C10-C11 -180°", "relative_energy_ev": 0.000}
{"conformer": "2", "shape": "C1-S2-C3-C4 0°; C7-C8-O9-C10 3°; C8-O9-C10-C11 180°", "relative_energy_ev": 0.020}
{"conformer": "3", "shape": "C1-S2-C3-C4 -64°; C7-C8-O9-C10 1°; C8-O9-C10-C11 180°", "relative_energy_ev": 0.029}
{"conformer": "4", "shape": "C1-S2-C3-C4 39°; C7-C8-O9-C10 -1°; C8-O9-C10-C11 -179°", "relative_energy_ev": 0.033}
{"conformer": "5", "shape": "C1-S2-C3-C4 87°; C7-C8-O9-C10 -107°; C8-O9-C10-C11 -179°", "relative_energy_ev": 0.060}

### Cc1cc2ccc(C3CC3)cc2o1

{"conformer": "1", "shape": "C6-C7-C8-C9 -145°", "relative_energy_ev": 0.000}
{"conformer": "2", "shape": "C6-C7-C8-C9 35°", "relative_energy_ev": 0.000}
{"conformer": "3", "shape": "C6-C7-C8-C9 126°", "relative_energy_ev": 0.032}